**Computed geometry (isolated molecules, Å, at the energy minimum)**

**COC[C@H](O)/C=C\C(=O)C(C)=O, C8H12O4**

24
C8H12O4
C 2.240 -1.698 -2.700
O 1.219 -0.740 -2.530
C 1.289 -0.117 -1.265
C 0.193 0.935 -1.246
O 0.359 1.824 -2.337
C 0.271 1.761 -0.004
C -0.232 1.475 1.207
C -1.012 0.267 1.502
O -1.108 -0.701 0.769
C -1.752 0.243 2.851
C -2.648 -0.933 3.090
O -1.577 1.136 3.649
H 3.228 -1.236 -2.621
H 2.121 -2.126 -3.690
H 2.160 -2.491 -1.951
H 1.126 -0.842 -0.463
H 2.267 0.361 -1.134
H -0.768 0.419 -1.308
H 0.523 1.271 -3.106
H 0.802 2.697 -0.136
H -0.118 2.177 2.019
H -3.391 -1.000 2.296
H -3.127 -0.829 4.058
H -2.065 -1.852 3.047

Rotational constants (GHz): 1.811, 0.416, 0.364

**COC[C@H](O)/C=C/C(=O)C=O, C7H10O4**

21
C7H10O4
C -3.617 0.501 1.223
O -2.250 0.791 1.421
C -1.414 -0.107 0.726
C 0.008 0.390 0.918
O 0.134 1.708 0.438
C 0.972 -0.502 0.218
C 1.796 -0.106 -0.755
C 2.711 -1.076 -1.379
O 2.792 -2.254 -1.088
C 3.632 -0.566 -2.481
O 3.630 0.574 -2.871
H -3.883 0.576 0.165
H -3.858 -0.505 1.578
H -4.187 1.228 1.791
H -1.659 -0.110 -0.342
H -1.524 -1.124 1.119
H 0.225 0.356 1.994
H -0.624 2.191 0.780
H 0.995 -1.540 0.534
H 1.820 0.917 -1.100
H 4.299 -1.342 -2.889

Rotational constants (GHz): 2.723, 0.399, 0.370

**COC[C@H](O)/C=C\C(=O)OC(F)(F)F, C7H9F3O4**

23
C7H9F3O4
C -0.727 -1.225 3.443
O -0.366 -1.653 2.148
C 0.337 -0.654 1.442
C 0.740 -1.276 0.115
O 1.497 -2.452 0.342
C 1.621 -0.349 -0.660
C 1.254 0.678 -1.436
C -0.148 1.040 -1.672
O -1.126 0.607 -1.139
O -0.193 2.016 -2.662
C -1.418 2.495 -3.039
F -2.059 3.070 -2.035
F -1.196 3.404 -3.971
F -2.186 1.548 -3.549
H 0.159 -0.976 4.034
H -1.379 -0.349 3.396
H -1.260 -2.043 3.917
H -0.294 0.222 1.272
H 1.233 -0.356 2.000
H -0.171 -1.502 -0.442
H 1.011 -2.956 1.001
H 2.678 -0.561 -0.555
H 1.994 1.271 -1.950

Rotational constants (GHz): 1.410, 0.280, 0.253